Conformers, computed (gas phase, atoms numbered as in the SMILES, hydrogens last, machine-learned potential, ±0.4 kJ/mol):

**C=C(C)/C=C/[C@H]1C[C@H]1Br**

{"conformer": "1", "shape": "C1-C2-C4-C5 180°; C4-C5-C6-C7 29°", "delta_e_kj_per_mol": 0.00}
{"conformer": "2", "shape": "C1-C2-C4-C5 38°; C4-C5-C6-C7 26°", "delta_e_kj_per_mol": 11.96}
{"conformer": "3", "shape": "C1-C2-C4-C5 -38°; C4-C5-C6-C7 28°", "delta_e_kj_per_mol": 13.09}

**C=C(C)/C=C/[C@H]1C[C@@H]1Br**

{"conformer": "1", "shape": "C1-C2-C4-C5 -180°; C4-C5-C6-C7 17°", "delta_e_kj_per_mol": 0.00}
{"conformer": "2", "shape": "C1-C2-C4-C5 179°; C4-C5-C6-C7 -96°", "delta_e_kj_per_mol": 2.36}
{"conformer": "3", "shape": "C1-C2-C4-C5 37°; C4-C5-C6-C7 16°", "delta_e_kj_per_mol": 12.04}
{"conformer": "4", "shape": "C1-C2-C4-C5 -37°; C4-C5-C6-C7 20°", "delta_e_kj_per_mol": 13.27}
{"conformer": "5", "shape": "C1-C2-C4-C5 -39°; C4-C5-C6-C7 -93°", "delta_e_kj_per_mol": 14.31}

**C=C(C)/C=C\[C@H]1C[C@@H]1Br**

{"conformer": "1", "shape": "C1-C2-C4-C5 41°; C4-C5-C6-C7 166°", "delta_e_kj_per_mol": 0.00}
{"conformer": "2", "shape": "C1-C2-C4-C5 -180°; C4-C5-C6-C7 152°", "delta_e_kj_per_mol": 0.72}
{"conformer": "3", "shape": "C1-C2-C4-C5 -47°; C4-C5-C6-C7 136°", "delta_e_kj_per_mol": 2.07}
{"conformer": "4", "shape": "C1-C2-C4-C5 -40°; C4-C5-C6-C7 -116°", "delta_e_kj_per_mol": 6.37}

**C=C(C)[C@H](Br)CCO**

{"conformer": "1", "shape": "C1-C2-C4-Br5 -112°; C2-C4-C6-C7 -171°; C4-C6-C7-O8 61°; C6-C7-O8-H19 -170°", "delta_e_kj_per_mol": 0.00}
{"conformer": "2", "shape": "C1-C2-C4-Br5 -114°; C2-C4-C6-C7 -61°; C4-C6-C7-O8 -62°; C6-C7-O8-H19 177°", "delta_e_kj_per_mol": 1.29}
{"conformer": "3", "shape": "C1-C2-C4-Br5 111°; C2-C4-C6-C7 -173°; C4-C6-C7-O8 60°; C6-C7-O8-H19 -171°", "delta_e_kj_per_mol": 2.11}
{"conformer": "4", "shape": "C1-C2-C4-Br5 -114°; C2-C4-C6-C7 -55°; C4-C6-C7-O8 -58°; C6-C7-O8-H19 83°", "delta_e_kj_per_mol": 2.47}
{"conformer": "5", "shape": "C1-C2-C4-Br5 -112°; C2-C4-C6-C7 -168°; C4-C6-C7-O8 59°; C6-C7-O8-H19 70°", "delta_e_kj_per_mol": 2.77}

**N#CC[C@H](N)Cc1cccs1**

{"conformer": "1", "shape": "C2-C3-C4-N5 63°; C3-C4-N5-H15 58°; C3-C4-C6-C7 -53°; C4-C6-C7-C8 105°", "delta_e_kj_per_mol": 0.00}
{"conformer": "2", "shape": "C2-C3-C4-N5 -61°; C3-C4-N5-H15 66°; C3-C4-C6-C7 -178°; C4-C6-C7-C8 -101°", "delta_e_kj_per_mol": 0.26}
{"conformer": "3", "shape": "C2-C3-C4-N5 -177°; C3-C4-N5-H15 -173°; C3-C4-C6-C7 -180°; C4-C6-C7-C8 -100°", "delta_e_kj_per_mol": 1.77}
{"conformer": "4", "shape": "C2-C3-C4-N5 -61°; C3-C4-N5-H15 179°; C3-C4-C6-C7 -61°; C4-C6-C7-C8 109°", "delta_e_kj_per_mol": 1.97}
{"conformer": "5", "shape": "C2-C3-C4-N5 -58°; C3-C4-N5-H15 59°; C3-C4-C6-C7 65°; C4-C6-C7-C8 82°", "delta_e_kj_per_mol": 2.62}

**C[C@H]1C[C@](P(C)C)([Si](C)(C)C)[C@]1(O)C#Cc1ccccc1**

{"conformer": "1", "shape": "C3-C4-P5-C6 41°; C3-C4-Si8-C9 -54°; C4-C12-O13-H43 176°", "delta_e_kj_per_mol": 0.00}
{"conformer": "2", "shape": "C3-C4-P5-C6 40°; C3-C4-Si8-C9 -54°; C4-C12-O13-H43 -96°", "delta_e_kj_per_mol": 4.04}
{"conformer": "3", "shape": "C3-C4-P5-C6 144°; C3-C4-Si8-C9 -54°; C4-C12-O13-H43 -93°", "delta_e_kj_per_mol": 4.28}
{"conformer": "4", "shape": "C3-C4-P5-C6 167°; C3-C4-Si8-C9 -175°; C4-C12-O13-H43 30°", "delta_e_kj_per_mol": 8.94}